# Enthalpies of homolysis, calculated (gas phase, 298.15 K, ±0.5 kcal/mol)

## Cn1cc(CN)nn1

bond,radicals formed,enthalpy of homolysis (kcal/mol)
C-H,Cn1[c]c(CN)nn1 + hydrogen atom ([H]),120.8
C-C,Cn1c[c]nn1 + [CH2]N,103.3
N-H,Cn1cc(C[NH])nn1 + hydrogen atom ([H]),99.7
C-H,[CH2]n1cc(CN)nn1 + hydrogen atom ([H]),95.3
C-N,methyl radical ([CH3]) + NCC1=C[N]N=N1,91.6
C-H,Cn1cc([CH]N)nn1 + hydrogen atom ([H]),82.2
C-N,[CH2]c1cn(C)nn1 + amino radical ([NH2]),75.9

## Cn1cc(F)c(CF)c1

bond,radicals formed,enthalpy of homolysis (kcal/mol)
C-F,Cn1c[c]c(CF)c1 + fluorine atom ([F]),127.5
C-H,Cn1[c]c(F)c(CF)c1 + hydrogen atom ([H]),121.7
C-H,Cn1[c]c(CF)c(F)c1 + hydrogen atom ([H]),121.1
C-C,Cn1c[c]c(F)c1 + [CH2]F,111.2
C-F,[CH2]c1cn(C)cc1F + fluorine atom ([F]),99.5
C-H,[CH2]n1cc(F)c(CF)c1 + hydrogen atom ([H]),93.5
C-H,Cn1cc(F)c([CH]F)c1 + hydrogen atom ([H]),89.0
C-N,methyl radical ([CH3]) + FCC1=C[N]C=C1F,77.1